Conformers of C=C/C=C(/C(=O)S)[Si](C)(C)C, computed (gas phase, atoms numbered as in the SMILES, hydrogens last, from a machine-learned potential, ±0.1 kcal/mol):

conformer: shape, energy above the lowest (kcal/mol)
- 1: C1-C2-C3-C4 -179°; C3-C4-C5-O6 -135°; C4-C5-S7-H16 -177°; C3-C4-Si8-C9 71°, 0.00
- 2: C1-C2-C3-C4 179°; C3-C4-C5-O6 127°; C4-C5-S7-H16 -5°; C3-C4-Si8-C9 56°, 1.44
- 3: C1-C2-C3-C4 47°; C3-C4-C5-O6 141°; C4-C5-S7-H16 177°; C3-C4-Si8-C9 26°, 3.38
- 4: C1-C2-C3-C4 -46°; C3-C4-C5-O6 -132°; C4-C5-S7-H16 6°; C3-C4-Si8-C9 97°, 5.06
- 5: C1-C2-C3-C4 -63°; C3-C4-C5-O6 126°; C4-C5-S7-H16 178°; C3-C4-Si8-C9 -49°, 5.42